# Computed conformers (gas phase, atoms numbered as in the SMILES, hydrogens last, ±0.004 eV)

## FC(F)(F)OC(=S)CBr

{"conformer": "1", "shape": "F1-C2-O5-C6 -64°; C2-O5-C6-S7 5°; O5-C6-C8-Br9 72°", "relative_energy_ev": 0.000}
{"conformer": "2", "shape": "F1-C2-O5-C6 -73°; C2-O5-C6-S7 -150°; O5-C6-C8-Br9 77°", "relative_energy_ev": 0.195}

## CC(=O)O[C@@H]1C[C@@H](C(C)(C)C)OC1=O

{"conformer": "1", "shape": "C1-C2-O4-C5 -179°; C2-O4-C5-C6 -81°; C6-C7-C8-C9 53°", "relative_energy_ev": 0.000}
{"conformer": "2", "shape": "C1-C2-O4-C5 -179°; C2-O4-C5-C6 -85°; C6-C7-C8-C9 62°", "relative_energy_ev": 0.009}
{"conformer": "3", "shape": "C1-C2-O4-C5 176°; C2-O4-C5-C6 68°; C6-C7-C8-C9 175°", "relative_energy_ev": 0.015}
{"conformer": "4", "shape": "C1-C2-O4-C5 -174°; C2-O4-C5-C6 -127°; C6-C7-C8-C9 53°", "relative_energy_ev": 0.019}

## CC(=O)O[C@@H]1C[C@H](C(C)(C)C)OC1=O

{"conformer": "1", "shape": "C1-C2-O4-C5 -178°; C2-O4-C5-C6 -83°; C6-C7-C8-C9 59°", "relative_energy_ev": 0.000}
{"conformer": "2", "shape": "C1-C2-O4-C5 180°; C2-O4-C5-C6 -85°; C6-C7-C8-C9 59°", "relative_energy_ev": 0.002}
{"conformer": "3", "shape": "C1-C2-O4-C5 -172°; C2-O4-C5-C6 -152°; C6-C7-C8-C9 60°", "relative_energy_ev": 0.005}
{"conformer": "4", "shape": "C1-C2-O4-C5 174°; C2-O4-C5-C6 68°; C6-C7-C8-C9 -63°", "relative_energy_ev": 0.007}
{"conformer": "5", "shape": "C1-C2-O4-C5 -179°; C2-O4-C5-C6 -81°; C6-C7-C8-C9 66°", "relative_energy_ev": 0.069}

## CSc1cc(C=O)c(Br)nn1

{"conformer": "1", "shape": "C1-S2-C3-C4 -180°; C4-C5-C6-O7 0°", "relative_energy_ev": 0.000}
{"conformer": "2", "shape": "C1-S2-C3-C4 180°; C4-C5-C6-O7 -180°", "relative_energy_ev": 0.133}

## CC(=O)N[C@@H]1[C@@H](C(C)=O)CC[C@@H]1O

{"conformer": "1", "shape": "C1-C2-N4-C5 175°; C2-N4-C5-C6 128°; C5-C6-C7-C8 173°; C11-C12-O13-H28 174°; hydrogen bond N4-H···O9 2.23 Å; hydrogen bond O13-H···O3 1.83 Å", "relative_energy_ev": 0.000}
{"conformer": "2", "shape": "C1-C2-N4-C5 -167°; C2-N4-C5-C6 66°; C5-C6-C7-C8 -174°; C11-C12-O13-H28 -146°; hydrogen bond O13-H···O3 1.74 Å", "relative_energy_ev": 0.037}
{"conformer": "3", "shape": "C1-C2-N4-C5 -173°; C2-N4-C5-C6 -73°; C5-C6-C7-C8 -104°; C11-C12-O13-H28 163°", "relative_energy_ev": 0.080}
{"conformer": "4", "shape": "C1-C2-N4-C5 174°; C2-N4-C5-C6 -93°; C5-C6-C7-C8 51°; C11-C12-O13-H28 68°", "relative_energy_ev": 0.106}

## CC(=O)N[C@@H]1[C@@H](O)CC[C@H]1C(C)=O

{"conformer": "1", "shape": "C1-C2-N4-C5 -173°; C2-N4-C5-C6 -60°; C5-C6-O7-H20 -58°; C9-C10-C11-C12 16°; hydrogen bond N4-H···O13 2.26 Å; hydrogen bond O7-H···O3 1.94 Å", "relative_energy_ev": 0.000}
{"conformer": "2", "shape": "C1-C2-N4-C5 -171°; C2-N4-C5-C6 -62°; C5-C6-O7-H20 -57°; C9-C10-C11-C12 17°; hydrogen bond N4-H···O13 2.26 Å; hydrogen bond O7-H···O3 1.94 Å", "relative_energy_ev": 0.000}
{"conformer": "3", "shape": "C1-C2-N4-C5 -171°; C2-N4-C5-C6 -49°; C5-C6-O7-H20 -63°; C9-C10-C11-C12 -37°; hydrogen bond N4-H···O13 2.18 Å; hydrogen bond O7-H···O3 1.87 Å", "relative_energy_ev": 0.034}
{"conformer": "4", "shape": "C1-C2-N4-C5 -171°; C2-N4-C5-C6 -40°; C5-C6-O7-H20 -64°; C9-C10-C11-C12 -44°; hydrogen bond N4-H···O13 2.17 Å; hydrogen bond O7-H···O3 1.82 Å", "relative_energy_ev": 0.038}
{"conformer": "5", "shape": "C1-C2-N4-C5 -172°; C2-N4-C5-C6 -34°; C5-C6-O7-H20 -66°; C9-C10-C11-C12 -46°; hydrogen bond N4-H···O13 2.17 Å; hydrogen bond O7-H···O3 1.81 Å", "relative_energy_ev": 0.041}